Bonds broken and formed (calculated, gas phase, 298.15 K, bond dissociation enthalpies in kJ/mol, from a machine-learned potential, ±2 kJ/mol):

CC(=O)OCNC(=O)C[N+](=O)[O-] + CCl -> CNCOC(C)=O + O=C(Cl)C[N+](=O)[O-]
Broken: N-C in CC(=O)OCNC(=O)C[N+](=O)[O-] 422.4, C-Cl in CCl 349.7
Formed: N-C in CNCOC(C)=O 359.6, C-Cl in O=C(Cl)C[N+](=O)[O-] 344.5
ΔH = 772.1 - 704.1 = 68.0 kJ/mol